# Calculated conformers (gas phase, atoms numbered as in the SMILES, hydrogens last, machine-learned potential, ±0.1 kcal/mol)

## CC/C=N\C(=O)CSC

conformer,shape,relative energy (kcal/mol)
1,C1-C2-C3-N4 124°; C3-N4-C5-O6 73°; N4-C5-C7-S8 89°; C5-C7-S8-C9 70°,0.00
2,C1-C2-C3-N4 -105°; C3-N4-C5-O6 69°; N4-C5-C7-S8 89°; C5-C7-S8-C9 71°,0.19
3,C1-C2-C3-N4 124°; C3-N4-C5-O6 72°; N4-C5-C7-S8 65°; C5-C7-S8-C9 -92°,1.46
4,C1-C2-C3-N4 -106°; C3-N4-C5-O6 69°; N4-C5-C7-S8 61°; C5-C7-S8-C9 -92°,1.58
5,C1-C2-C3-N4 103°; C3-N4-C5-O6 -65°; N4-C5-C7-S8 88°; C5-C7-S8-C9 69°,2.24

## CC/C=N\C(=O)Cc1ccc(N)cc1

conformer,shape,relative energy (kcal/mol)
1,C1-C2-C3-N4 124°; C3-N4-C5-O6 74°; N4-C5-C7-C8 70°; C5-C7-C8-C9 76°; C10-C11-N12-H25 27°,0.00
2,C1-C2-C3-N4 -127°; C3-N4-C5-O6 80°; N4-C5-C7-C8 74°; C5-C7-C8-C9 -94°; C10-C11-N12-H25 -27°,0.57
3,C1-C2-C3-N4 -114°; C3-N4-C5-O6 78°; N4-C5-C7-C8 80°; C5-C7-C8-C9 -95°; C10-C11-N12-H25 27°,0.80

## CC/C=N/C(=O)Cc1ccc(OC)cc1

conformer,shape,relative energy (kcal/mol)
1,C1-C2-C3-N4 -1°; C3-N4-C5-O6 63°; N4-C5-C7-C8 63°; C5-C7-C8-C9 80°; C10-C11-O12-C13 0°,0.00
2,C1-C2-C3-N4 -1°; C3-N4-C5-O6 64°; N4-C5-C7-C8 65°; C5-C7-C8-C9 70°; C10-C11-O12-C13 179°,0.02
3,C1-C2-C3-N4 115°; C3-N4-C5-O6 -69°; N4-C5-C7-C8 -61°; C5-C7-C8-C9 102°; C10-C11-O12-C13 -1°,0.18
4,C1-C2-C3-N4 120°; C3-N4-C5-O6 71°; N4-C5-C7-C8 68°; C5-C7-C8-C9 -105°; C10-C11-O12-C13 -1°,0.60

## CC/C=N/C(=O)Cc1cccs1

conformer,shape,relative energy (kcal/mol)
1,C1-C2-C3-N4 1°; C3-N4-C5-O6 69°; N4-C5-C7-C8 60°; C5-C7-C8-C9 -106°,0.00
2,C1-C2-C3-N4 1°; C3-N4-C5-O6 -62°; N4-C5-C7-C8 -57°; C5-C7-C8-C9 107°,0.01
3,C1-C2-C3-N4 -1°; C3-N4-C5-O6 72°; N4-C5-C7-C8 68°; C5-C7-C8-C9 75°,0.04
4,C1-C2-C3-N4 -114°; C3-N4-C5-O6 68°; N4-C5-C7-C8 51°; C5-C7-C8-C9 -104°,0.18
5,C1-C2-C3-N4 -117°; C3-N4-C5-O6 73°; N4-C5-C7-C8 68°; C5-C7-C8-C9 69°,0.34

## CC/C=N\C(=O)Cc1cccs1

conformer,shape,relative energy (kcal/mol)
1,C1-C2-C3-N4 122°; C3-N4-C5-O6 74°; N4-C5-C7-C8 65°; C5-C7-C8-C9 -98°,0.00
2,C1-C2-C3-N4 -123°; C3-N4-C5-O6 -74°; N4-C5-C7-C8 -70°; C5-C7-C8-C9 -77°,0.14
3,C1-C2-C3-N4 -111°; C3-N4-C5-O6 78°; N4-C5-C7-C8 76°; C5-C7-C8-C9 -91°,0.47

## CCCC(=O)/N=C/B(O)O

conformer,shape,relative energy (kcal/mol)
1,C1-C2-C3-C4 -179°; C2-C3-C4-O5 6°; C3-C4-N6-C7 129°; N6-C7-B8-O9 -1°; C7-B8-O9-H19 0°,0.00
2,C1-C2-C3-C4 71°; C2-C3-C4-O5 14°; C3-C4-N6-C7 -116°; N6-C7-B8-O9 1°; C7-B8-O9-H19 0°,0.05
3,C1-C2-C3-C4 -60°; C2-C3-C4-O5 109°; C3-C4-N6-C7 -132°; N6-C7-B8-O9 -15°; C7-B8-O9-H19 179°,5.63